Vibrations, calculated (isolated molecules, harmonic)

**C=CO[C@H](/C=C/C#N)C(F)(F)F, C7H6F3NO**

Frequencies (harmonic, cm-1): 56, 64, 72, 111, 126, 157, 206, 235, 270, 279, 340, 390, 465, 509, 536, 570, 589, 698, 706, 727, 829, 852, 909, 934, 985, 987, 1003, 1044, 1121, 1190, 1226, 1240, 1284, 1315, 1323, 1360, 1366, 1404, 1447, 1683, 1699, 2282, 3038, 3181, 3196, 3209, 3224, 3276
Zero-point energy: 76.8 kcal/mol
Entropy at 298.15 K (vibrations below 60 cm^-1 counted as 60): 454.9 J/(mol K)
Rotational constants (GHz): 1.156, 0.667, 0.482

**C=CO[C@H](/C=C\C#N)CC#N, C8H8N2O**

Frequencies (harmonic, cm-1): 24, 64, 81, 106, 132, 161, 214, 236, 316, 351, 370, 383, 422, 553, 588, 682, 691, 712, 780, 851, 861, 875, 931, 989, 990, 999, 1042, 1072, 1123, 1224, 1232, 1263, 1318, 1355, 1361, 1380, 1430, 1452, 1466, 1677, 1682, 2274, 2303, 3053, 3076, 3129, 3182, 3186, 3213, 3219, 3275
Zero-point energy: 90.6 kcal/mol
Entropy at 298.15 K (vibrations below 60 cm^-1 counted as 60): 442.2 J/(mol K)
Rotational constants (GHz): 1.364, 0.861, 0.616

**C=CO[C@H](/C=C\C#N)CC(=O)O, C8H9NO3**

Frequencies (harmonic, cm-1): 21, 39, 60, 70, 115, 144, 157, 222, 232, 313, 348, 367, 429, 499, 530, 564, 631, 650, 677, 690, 712, 768, 849, 861, 900, 928, 988, 991, 997, 1058, 1093, 1124, 1166, 1225, 1228, 1258, 1296, 1343, 1355, 1376, 1422, 1436, 1453, 1462, 1678, 1683, 1827, 2275, 3066, 3070, 3126, 3178, 3182, 3209, 3214, 3275, 3765
Zero-point energy: 100.9 kcal/mol
Entropy at 298.15 K (vibrations below 60 cm^-1 counted as 60): 467.8 J/(mol K)
Rotational constants (GHz): 1.194, 0.632, 0.525

**C=CO[C@H](/C=C\C#N)CC(C)=O, C9H11NO2**

Frequencies (harmonic, cm-1): 19, 41, 70, 87, 105, 144, 162, 167, 207, 233, 316, 349, 383, 396, 470, 512, 561, 597, 681, 689, 712, 770, 790, 851, 871, 920, 953, 982, 988, 996, 1008, 1060, 1081, 1114, 1202, 1228, 1238, 1259, 1309, 1354, 1362, 1383, 1400, 1432, 1452, 1470, 1480, 1484, 1674, 1682, 1772, 2272, 3042, 3050, 3068, 3113, 3125, 3167, 3182, 3202, 3212, 3218, 3275
Zero-point energy: 114.9 kcal/mol
Entropy at 298.15 K (vibrations below 60 cm^-1 counted as 60): 476.0 J/(mol K)
Rotational constants (GHz): 1.262, 0.660, 0.508

**C=CO[C@H](/C=C/C#N)CN, C7H10N2O**

Frequencies (harmonic, cm-1): 68, 83, 101, 116, 146, 187, 228, 238, 273, 298, 376, 436, 504, 518, 611, 695, 715, 823, 842, 846, 872, 957, 981, 987, 990, 1043, 1070, 1094, 1149, 1211, 1239, 1280, 1286, 1319, 1353, 1358, 1392, 1436, 1448, 1505, 1656, 1681, 1696, 2278, 3000, 3038, 3087, 3173, 3181, 3207, 3210, 3276, 3515, 3601
Zero-point energy: 102.5 kcal/mol
Entropy at 298.15 K (vibrations below 60 cm^-1 counted as 60): 431.5 J/(mol K)
Rotational constants (GHz): 1.887, 0.794, 0.603

**C=CO[C@H](/C=C\C#N)CN, C7H10N2O**

Frequencies (harmonic, cm-1): 14, 83, 88, 137, 158, 181, 222, 268, 309, 326, 382, 462, 488, 564, 619, 691, 715, 755, 818, 846, 876, 924, 985, 990, 990, 1019, 1091, 1094, 1133, 1200, 1229, 1242, 1318, 1351, 1364, 1396, 1401, 1423, 1452, 1486, 1669, 1671, 1680, 2273, 3033, 3053, 3106, 3181, 3181, 3209, 3213, 3274, 3508, 3594
Zero-point energy: 102.6 kcal/mol
Entropy at 298.15 K (vibrations below 60 cm^-1 counted as 60): 428.3 J/(mol K)
Rotational constants (GHz): 1.476, 1.048, 0.767